# Computed vibrations (isolated molecules, harmonic)

## COC[P@@](C)[C@H]1SCC[C@]1(NN)OC[Si](C)(C)C, C11H27N2O2PSSi

Harmonic vibrations (cm^-1): 8, 29, 42, 51, 64, 69, 98, 112, 122, 141, 148, 154, 157, 162, 167, 172, 180, 189, 194, 212, 223, 226, 234, 245, 259, 279, 289, 309, 334, 356, 378, 412, 434, 508, 586, 608, 648, 678, 685, 692, 701, 707, 716, 722, 737, 750, 752, 789, 805, 821, 828, 850, 867, 882, 885, 888, 914, 936, 950, 968, 986, 1015, 1021, 1073, 1105, 1149, 1154, 1175, 1184, 1198, 1199, 1216, 1235, 1257, 1264, 1286, 1288, 1293, 1295, 1307, 1307, 1317, 1330, 1343, 1347, 1456, 1461, 1461, 1465, 1466, 1468, 1471, 1475, 1478, 1480, 1485, 1491, 1494, 1498, 1515, 1516, 1669, 2952, 2969, 2992, 3006, 3015, 3026, 3026, 3028, 3038, 3043, 3049, 3076, 3085, 3101, 3104, 3108, 3110, 3111, 3118, 3120, 3121, 3133, 3133, 3156, 3465, 3485, 3595
Zero-point energy: 239.0 kcal/mol
Entropy at 298.15 K (vibrations below 60 cm^-1 counted as 60): 700.3 J/(mol K)
Rotational constants (GHz): 0.447, 0.196, 0.173

## COC[P@@](C)CC(=O)c1ncnc2c1CC[C@@H](C)C[C@@H](Cl)C2, C16H24ClN2O2P

Harmonic vibrations (cm^-1): 17, 22, 30, 38, 63, 79, 88, 92, 119, 141, 150, 157, 173, 189, 199, 203, 228, 244, 254, 272, 296, 301, 315, 324, 328, 368, 378, 384, 393, 417, 456, 488, 510, 536, 563, 597, 615, 656, 683, 708, 750, 758, 786, 810, 822, 831, 850, 879, 884, 897, 899, 920, 930, 944, 956, 982, 986, 989, 1015, 1055, 1073, 1097, 1102, 1141, 1152, 1164, 1166, 1184, 1188, 1196, 1212, 1220, 1222, 1245, 1257, 1265, 1271, 1290, 1297, 1316, 1319, 1322, 1343, 1347, 1352, 1375, 1386, 1394, 1401, 1413, 1422, 1449, 1466, 1469, 1470, 1478, 1484, 1492, 1492, 1494, 1500, 1504, 1507, 1516, 1531, 1585, 1600, 1728, 2964, 2999, 3010, 3022, 3025, 3028, 3036, 3043, 3052, 3060, 3076, 3081, 3085, 3093, 3098, 3101, 3110, 3113, 3124, 3130, 3144, 3151, 3156, 3191
Zero-point energy: 241.3 kcal/mol
Entropy at 298.15 K (vibrations below 60 cm^-1 counted as 60): 669.5 J/(mol K)
Rotational constants (GHz): 0.457, 0.131, 0.117

## COC[P@@](C)CC(=O)c1ncnc2c1CC[C@@H](C)C[C@H](Cl)C2, C16H24ClN2O2P

Harmonic vibrations (cm^-1): 14, 16, 21, 45, 52, 66, 97, 102, 111, 123, 151, 163, 186, 188, 192, 204, 224, 232, 238, 261, 270, 288, 299, 324, 334, 358, 378, 416, 419, 432, 446, 467, 511, 544, 556, 586, 623, 664, 683, 712, 752, 758, 766, 808, 825, 830, 839, 856, 880, 896, 906, 914, 922, 942, 959, 982, 992, 994, 1002, 1028, 1073, 1102, 1122, 1151, 1153, 1167, 1172, 1183, 1185, 1189, 1204, 1208, 1219, 1247, 1261, 1266, 1279, 1284, 1318, 1320, 1322, 1328, 1348, 1349, 1361, 1371, 1397, 1399, 1406, 1414, 1420, 1448, 1465, 1467, 1469, 1475, 1477, 1485, 1489, 1494, 1500, 1506, 1507, 1515, 1516, 1588, 1602, 1739, 2975, 3000, 3017, 3024, 3027, 3028, 3038, 3040, 3040, 3061, 3074, 3076, 3081, 3093, 3103, 3105, 3115, 3126, 3128, 3140, 3142, 3150, 3151, 3190
Zero-point energy: 241.2 kcal/mol
Entropy at 298.15 K (vibrations below 60 cm^-1 counted as 60): 673.7 J/(mol K)
Rotational constants (GHz): 0.435, 0.118, 0.108

## COC[P@@](C)CC(=O)c1ncnc2c1CC[C@H](C)C[C@@H](Cl)C2, C16H24ClN2O2P

Harmonic vibrations (cm^-1): 24, 29, 46, 62, 69, 75, 90, 106, 116, 146, 158, 170, 183, 194, 205, 219, 237, 240, 253, 264, 270, 288, 336, 344, 367, 374, 382, 400, 422, 432, 461, 501, 531, 550, 568, 580, 606, 653, 679, 695, 732, 753, 781, 795, 797, 845, 846, 871, 890, 894, 916, 922, 931, 932, 949, 969, 983, 985, 1017, 1051, 1071, 1084, 1115, 1130, 1140, 1157, 1171, 1184, 1184, 1199, 1214, 1218, 1225, 1245, 1253, 1268, 1279, 1290, 1302, 1317, 1320, 1334, 1340, 1348, 1351, 1373, 1377, 1398, 1408, 1414, 1423, 1438, 1461, 1466, 1471, 1479, 1483, 1488, 1490, 1496, 1502, 1507, 1508, 1512, 1516, 1586, 1600, 1740, 2982, 3004, 3019, 3021, 3024, 3025, 3030, 3041, 3049, 3067, 3070, 3072, 3081, 3089, 3100, 3104, 3114, 3127, 3138, 3140, 3146, 3147, 3151, 3188
Zero-point energy: 241.6 kcal/mol
Entropy at 298.15 K (vibrations below 60 cm^-1 counted as 60): 662.2 J/(mol K)
Rotational constants (GHz): 0.394, 0.166, 0.139

## COC[P@@](C)CC(=O)c1ncnc2c1CC[C@H](C)C[C@H](Cl)C2, C16H24ClN2O2P

Harmonic vibrations (cm^-1): 26, 28, 36, 50, 68, 80, 97, 133, 140, 148, 149, 171, 188, 191, 196, 216, 228, 246, 251, 261, 286, 297, 317, 338, 362, 377, 385, 404, 422, 457, 483, 501, 530, 533, 565, 598, 613, 661, 684, 706, 715, 758, 779, 786, 796, 828, 842, 872, 881, 904, 917, 929, 932, 944, 950, 974, 983, 986, 1002, 1032, 1068, 1089, 1099, 1125, 1141, 1161, 1169, 1182, 1196, 1200, 1216, 1218, 1223, 1239, 1243, 1263, 1274, 1281, 1302, 1315, 1327, 1329, 1350, 1352, 1371, 1378, 1384, 1395, 1410, 1416, 1419, 1443, 1461, 1464, 1468, 1470, 1473, 1480, 1488, 1495, 1498, 1506, 1509, 1513, 1535, 1579, 1592, 1736, 2977, 2995, 3012, 3022, 3031, 3042, 3043, 3047, 3058, 3058, 3074, 3078, 3086, 3095, 3097, 3105, 3109, 3115, 3126, 3127, 3146, 3146, 3150, 3187
Zero-point energy: 241.6 kcal/mol
Entropy at 298.15 K (vibrations below 60 cm^-1 counted as 60): 658.3 J/(mol K)
Rotational constants (GHz): 0.425, 0.159, 0.140

## COC[P@@](C)Cc1nc([Si](C)(C)C)ncc1B(O)O, C11H22BN2O3PSi

Harmonic vibrations (cm^-1): 21, 35, 44, 53, 62, 76, 81, 94, 114, 122, 138, 151, 154, 159, 162, 178, 186, 193, 197, 200, 213, 232, 253, 260, 286, 298, 334, 377, 412, 416, 445, 488, 540, 547, 605, 635, 644, 679, 680, 700, 709, 711, 717, 729, 748, 759, 774, 775, 806, 835, 863, 867, 868, 884, 917, 938, 942, 987, 988, 1014, 1058, 1096, 1128, 1150, 1182, 1190, 1207, 1219, 1244, 1261, 1273, 1284, 1288, 1295, 1321, 1335, 1350, 1375, 1436, 1450, 1453, 1458, 1460, 1462, 1464, 1465, 1467, 1469, 1477, 1477, 1487, 1500, 1514, 1551, 1602, 2987, 3002, 3027, 3030, 3032, 3036, 3042, 3056, 3067, 3110, 3111, 3114, 3115, 3121, 3125, 3125, 3129, 3138, 3139, 3143, 3710, 3894
Zero-point energy: 207.3 kcal/mol
Entropy at 298.15 K (vibrations below 60 cm^-1 counted as 60): 692.2 J/(mol K)
Rotational constants (GHz): 0.359, 0.244, 0.158